One bond to hydrogen stretched or pressed, calculated positions (Å) and forces (eV/Å, ±0.009). Atoms in the order of the SMILES, hydrogens last

molecule,bond,relaxed length (Å),length (Å),"force on H, away from its neighbour (eV/Å)",energy above the relaxed shape (eV)
CC(C)(C)CP(=O)(O)O,C5–H19,1.094,1.204,-2.604,0.159

CC(C)(C)CP(=O)(O)O:

atom,x (Å),y (Å),z (Å),Fx (eV/Å),Fy (eV/Å),Fz (eV/Å)
C1,1.390,-0.691,-0.677,0.039,-0.002,0.003
C2,0.047,-0.838,0.034,-0.062,-0.013,-0.130
C3,-0.663,-2.084,-0.493,0.030,-0.019,0.022
C4,0.277,-0.990,1.537,-0.004,0.047,0.029
C5,-0.877,0.364,-0.240,-0.697,-0.068,-2.198
P6,-0.211,2.001,0.039,-0.010,0.006,-0.145
O7,0.589,2.253,1.239,-0.012,-0.018,0.003
O8,0.552,2.284,-1.329,0.008,0.007,0.021
O9,-1.505,2.930,-0.046,-0.005,0.018,0.032
H10,1.971,-1.606,-0.555,-0.009,0.011,0.002
H11,1.257,-0.510,-1.744,-0.009,-0.004,0.002
H12,1.971,0.132,-0.260,-0.004,-0.003,-0.005
H13,-0.068,-2.974,-0.284,-0.006,0.000,0.003
H14,-1.637,-2.210,-0.018,-0.006,0.005,-0.005
H15,-0.814,-2.022,-1.572,-0.002,0.006,-0.002
H16,-0.669,-1.152,2.057,-0.008,-0.001,0.001
H17,0.917,-1.852,1.730,0.001,-0.004,-0.010
H18,0.750,-0.103,1.955,-0.005,-0.014,-0.006
H19,-1.252,0.352,-1.384,0.791,0.061,2.481
H20,-1.769,0.288,0.386,-0.034,-0.013,-0.087
H21,1.258,2.924,-1.204,0.004,0.010,0.001
H22,-1.547,3.504,0.725,-0.001,-0.013,-0.014